Calculated bond strengths (gas phase, 298.15 K, ±2 kJ/mol)

**C=CCOc1cccc(S(C)(=O)=O)c1**

bond	radicals formed	bond dissociation enthalpy (kJ/mol)
C-C	[CH]=C + [CH2]Oc1cccc(S(C)(=O)=O)c1	412.6
C-O	[CH2]C=C + CS(=O)(=O)c1cccc([O])c1	228.5
C-O	C=CC[O] + CS(=O)(=O)c1c[c]ccc1	431.0
C-S	C=CCOc1c[c]ccc1 + C[S](=O)=O	348.9
C-S	C=CCOc1cccc([S](=O)=O)c1 + [CH3]	300.3
C-H	[CH]=CCOc1cccc(S(C)(=O)=O)c1 + [H]	466.8
C-H	C=[C]COc1cccc(S(C)(=O)=O)c1 + [H]	456.3
C-H	C=C[CH]Oc1cccc(S(C)(=O)=O)c1 + [H]	345.5
C-H	C=CCOc1[c]ccc(S(C)(=O)=O)c1 + [H]	475.3
C-H	C=CCOc1c[c]cc(S(C)(=O)=O)c1 + [H]	472.9
C-H	C=CCOc1cc[c]c(S(C)(=O)=O)c1 + [H]	482.9
C-H	[CH2]S(=O)(=O)c1cccc(OCC=C)c1 + [H]	436.5
C-H	C=CCOc1[c]c(S(C)(=O)=O)ccc1 + [H]	474.8

**C=CCOc1cccc(S)c1**

bond	radicals formed	bond dissociation enthalpy (kJ/mol)
C-C	[CH]=C + [CH2]Oc1cccc(S)c1	409.9
C-O	[CH2]C=C + [O]c1cccc(S)c1	216.8
C-O	C=CC[O] + Sc1c[c]ccc1	426.3
C-S	C=CCOc1c[c]ccc1 + [SH]	366.3
C-H	[CH]=CCOc1cccc(S)c1 + [H]	466.8
C-H	C=[C]COc1cccc(S)c1 + [H]	456.0
C-H	C=C[CH]Oc1cccc(S)c1 + [H]	342.8
C-H	C=CCOc1[c]ccc(S)c1 + [H]	473.9
C-H	C=CCOc1c[c]cc(S)c1 + [H]	470.4
C-H	C=CCOc1cc[c]c(S)c1 + [H]	476.4
S-H	C=CCOc1cccc([S])c1 + [H]	334.7
C-H	C=CCOc1[c]c(S)ccc1 + [H]	473.8